Computed conformers of CC(=O)c1cnc(C2CC2)cn1 (isolated molecules, atoms numbered as in the SMILES, hydrogens last, ±0.1 kcal/mol):

{"conformer": "1", "shape": "C1-C2-C4-C5 180°; N6-C7-C8-C9 -35°", "energy_above_the_lowest_kcal_per_mol": 0.00}
{"conformer": "2", "shape": "C1-C2-C4-C5 -180°; N6-C7-C8-C9 145°", "energy_above_the_lowest_kcal_per_mol": 2.06}
{"conformer": "3", "shape": "C1-C2-C4-C5 1°; N6-C7-C8-C9 -33°", "energy_above_the_lowest_kcal_per_mol": 4.92}